**Geometry, computed (gas phase, Å, at the energy minimum)**

27
C10H14N2O
H 2.541 0.627 -0.737
H -2.670 2.864 -1.151
H -0.354 2.011 -1.373
H 2.462 -1.579 -2.055
H -0.540 0.482 2.612
H 0.011 -0.653 -1.588
C -1.012 0.992 1.780
O 1.733 1.149 -0.657
C -0.305 1.174 0.591
H -0.896 -1.665 -0.458
H 2.737 -2.041 0.622
C -2.916 2.138 0.852
H 1.639 0.808 1.370
C -2.311 1.467 1.911
H 0.724 -1.382 1.252
N 2.274 -2.216 -1.289
H -3.925 2.511 0.952
C -0.910 1.854 -0.461
C 1.074 0.587 0.457
C 0.100 -1.425 -0.823
C 0.868 -2.618 -1.374
H -2.848 1.320 2.837
C 1.022 -0.941 0.298
H 0.721 -3.501 -0.748
H 0.615 -2.875 -2.400
C -2.210 2.334 -0.329
N 2.378 -1.420 -0.090

Structure: O[C@@H](c1ccccc1)[C@H]1CCNN1

39
C15H21NO2
H 1.458 0.221 1.420
H 2.975 0.595 -0.411
N 1.484 -2.479 1.858
C 1.233 1.740 -0.829
H -0.635 5.129 -1.138
H 3.094 -1.534 0.923
C 0.403 1.993 -1.917
C 2.033 -1.716 0.744
H -2.197 -2.888 0.624
H -3.785 -1.225 -0.316
H 1.080 -0.783 -1.901
O -0.498 -1.126 -0.899
C -0.793 -1.475 1.454
C -1.874 -0.934 -1.244
H 2.051 2.557 0.982
H 1.621 -1.968 2.723
H 0.864 4.706 0.790
C -0.270 3.207 -2.026
H -0.652 0.430 0.436
C 1.392 2.732 0.140
C 1.315 -0.386 0.518
C 1.926 0.403 -0.656
C -2.780 -0.930 -0.014
C 0.066 -2.726 1.652
O 1.948 -0.362 -1.843
C -0.193 -0.563 0.382
H -2.126 -1.765 -1.902
H -2.879 -1.913 1.910
H -0.024 -3.347 0.757
H -0.817 -0.911 2.393
C -0.116 4.185 -1.051
H -2.857 0.077 0.396
H 1.961 -2.333 -0.152
C -2.223 -1.877 1.041
H 0.300 1.243 -2.687
H -0.910 3.390 -2.878
H -1.976 0.001 -1.803
C 0.724 3.946 0.033
H -0.323 -3.310 2.488

Structure: O[C@@H](c1ccccc1)[C@@H]1CNC[C@@H]2CCCO[C@@H]21

39
C15H21NO2
O -0.040 -1.853 1.634
C 1.112 3.037 2.651
H -1.255 0.053 0.333
H -0.082 -4.346 -3.402
H 1.824 3.657 3.197
H 2.140 3.303 0.779
H 1.370 1.280 3.897
N -0.500 1.639 -1.861
C 0.644 0.963 0.724
H -3.545 -3.968 -0.913
H 0.782 4.397 0.995
C 1.460 1.574 2.854
C 0.234 2.393 0.399
H 1.147 -2.801 -1.917
C -0.219 -0.055 -0.010
C -0.576 -3.921 -2.540
H -2.300 -2.428 0.576
H 2.488 1.381 2.526
H -2.436 -4.928 -2.906
C -1.828 -2.836 -0.307
C 0.115 -3.050 -1.703
O 0.573 0.730 2.130
C 0.288 2.603 -1.110
C 1.117 3.372 1.164
H -0.817 -0.403 -2.060
H 1.327 2.519 -1.445
C -1.898 -4.248 -2.261
H 0.210 -1.088 2.167
H 0.121 3.223 3.070
C -0.157 0.266 -1.513
H 1.692 0.822 0.406
C -2.520 -3.707 -1.140
H -1.484 1.793 -1.680
H 1.292 -1.578 0.072
H 0.859 0.076 -1.876
H -0.047 3.610 -1.363
C 0.216 -1.502 0.286
H -0.803 2.514 0.734
C -0.506 -2.494 -0.588

Structure: O[C@@H](c1ccccc1)[C@@H]1CNC[C@@H]2CCCO[C@H]21

29
C11H15NO2
C -0.231 -2.147 -1.534
C 1.237 3.049 2.145
H 2.784 -1.200 0.434
C 1.027 0.534 0.945
H -1.825 -0.924 0.398
H 1.320 4.022 2.608
H 2.301 3.627 0.371
H -2.297 0.256 -2.225
C 0.586 2.015 2.806
C 0.486 0.762 2.207
H 0.161 2.180 3.786
O 2.122 -1.270 -0.257
C -2.459 -1.742 -2.082
H -0.528 -2.880 -0.769
H 0.511 -1.528 1.020
C 0.882 -0.811 0.276
H 2.117 1.398 -0.687
H -2.777 -2.455 -1.312
H 0.711 -2.467 -1.969
H -3.140 -1.787 -2.926
C -1.489 -0.306 -0.442
C 1.789 2.826 0.886
H -0.019 -0.044 2.724
C -0.101 -0.772 -0.885
H 0.287 -0.075 -1.634
N -2.484 -0.429 -1.503
C 1.684 1.576 0.289
H -1.465 0.725 -0.093
O -1.190 -2.135 -2.577

Structure: O[C@@H](c1ccccc1)[C@@H]1CNCOC1

24
C10H12OS
H 0.613 1.851 -2.342
C -1.238 0.458 1.275
S -1.041 0.430 -3.453
C -0.129 1.124 -2.021
H -2.182 0.455 0.744
H 0.178 1.664 4.108
H -0.138 -2.738 0.214
C -1.121 1.145 2.481
H -0.763 1.565 -1.255
C 1.175 0.443 2.648
H 1.534 -0.231 -1.430
C -0.152 -0.235 0.746
C 0.474 -0.252 -1.690
H -0.252 -1.893 -3.015
H 2.114 0.431 3.183
C 1.057 -0.239 1.443
H 1.012 -0.871 -3.743
H -1.971 1.677 2.883
C -0.274 -0.960 -0.571
C 0.169 -0.892 -3.056
H -1.333 -1.013 -0.850
C 0.086 1.138 3.168
O 0.285 -2.268 -0.509
H 1.897 -0.790 1.043

Structure: O[C@@H](c1ccccc1)C1CSC1

36
C15H13N5O2S
O -0.582 -1.466 0.575
H -1.442 0.659 6.117
C 1.263 0.361 -0.913
C 2.112 0.520 -3.423
C 1.246 -0.481 -3.019
C 0.940 0.411 0.553
H 1.482 1.953 2.009
N -1.484 -2.651 -3.740
H -2.426 2.195 4.445
C -1.807 1.369 4.125
H -0.054 -1.248 5.368
H 1.103 -2.516 -3.684
C -0.782 0.100 2.342
H 1.648 -0.240 1.078
H 0.352 -1.612 2.953
H 2.455 0.571 -4.448
C 2.117 1.393 -1.354
C 0.733 -1.532 -3.965
H -2.017 1.826 2.037
H 0.296 2.472 0.803
C -1.572 1.163 2.768
C -0.474 -0.566 4.641
C 1.186 1.866 0.968
N -2.814 -0.953 -4.070
H -1.189 0.495 0.290
H 1.066 -1.317 -4.980
S 2.525 2.525 -0.088
N -2.776 -2.175 -3.833
C -1.256 0.506 5.063
C -0.752 -1.603 -3.947
N 0.826 -0.567 -1.740
N 2.562 1.475 -2.592
C -0.237 -0.769 3.287
H -0.316 -1.569 -0.348
C -0.474 -0.092 0.881
O -1.460 -0.504 -4.160

Structure: O[C@@H](c1ccccc1)[C@@H]1CSc2ncc(Cc3nnno3)nc21